## Geometry and vibrations (calculated, gas phase, Å, at the energy minimum)

### C#CCCCC(N)=O, C6H9NO

Frequencies (harmonic, cm-1): 23, 45, 136, 163, 233, 269, 333, 351, 449, 512, 536, 609, 638, 647, 656, 768, 839, 882, 932, 1023, 1046, 1090, 1119, 1205, 1207, 1303, 1311, 1364, 1391, 1432, 1470, 1484, 1491, 1629, 1765, 2170, 3046, 3056, 3062, 3090, 3099, 3120, 3464, 3608, 3747
Zero-point energy: 88.4 kcal/mol
Entropy at 298.15 K (vibrations below 60 cm^-1 counted as 60): 391.7 J/(mol K)
Rotational constants (GHz): 3.319, 1.274, 1.101

17
C#CCCCC(N)=O C6H9NO
C 2.3917 1.1941 -1.2793
C 1.9700 0.2913 -0.5998
C 1.4301 -0.7751 0.2433
C 0.4504 -0.2505 1.2967
C -0.7482 0.4536 0.6827
C -1.6144 -0.4979 -0.1199
N -2.3514 0.0827 -1.1042
O -1.6818 -1.6881 0.1223
H 2.7806 1.9772 -1.8808
H 0.9264 -1.5123 -0.3828
H 2.2562 -1.2892 0.7349
H 0.9693 0.4412 1.9602
H 0.1013 -1.0938 1.8898
H -1.3803 0.8703 1.4695
H -0.4236 1.2862 0.0563
H -2.9021 -0.5139 -1.6940
H -2.1742 1.0242 -1.3950

### C=C[C@H]1O[C@H]1CCO, C6H10O2

Frequencies (harmonic, cm-1): 35, 83, 166, 186, 277, 315, 355, 418, 467, 484, 564, 712, 777, 823, 878, 934, 946, 956, 1006, 1023, 1057, 1108, 1132, 1164, 1216, 1239, 1252, 1291, 1316, 1352, 1374, 1389, 1452, 1454, 1478, 1500, 1525, 1692, 2996, 3050, 3098, 3108, 3122, 3136, 3150, 3190, 3246, 3793
Zero-point energy: 96.2 kcal/mol
Entropy at 298.15 K (vibrations below 60 cm^-1 counted as 60): 378.6 J/(mol K)
Rotational constants (GHz): 4.397, 1.088, 1.076

18
C=C[C@H]1O[C@H]1CCO C6H10O2
C -1.4572 0.5296 2.7973
C -0.6520 0.2584 1.7705
C -0.6194 1.0925 0.5575
O 0.6725 1.3056 -0.0430
C -0.3172 0.5652 -0.7813
C -0.0010 -0.8723 -1.0838
C 1.2854 -0.9957 -1.8897
O 2.4294 -0.7085 -1.1102
H -2.1181 1.3860 2.7793
H -1.4769 -0.0962 3.6765
H 0.0208 -0.5878 1.8067
H -1.2216 1.9937 0.6066
H -0.7104 1.1318 -1.6206
H -0.8329 -1.2908 -1.6546
H 0.1038 -1.4566 -0.1713
H 1.2373 -0.3419 -2.7682
H 1.4057 -2.0175 -2.2448
H 2.2519 0.1044 -0.6269

### FC(F)(F)C1=NNCC1, C4H5F3N2

Frequencies (harmonic, cm-1): 44, 126, 182, 224, 362, 412, 418, 510, 582, 594, 660, 727, 770, 871, 915, 966, 1040, 1071, 1083, 1124, 1166, 1194, 1223, 1250, 1317, 1358, 1419, 1464, 1489, 1519, 1671, 3018, 3050, 3132, 3138, 3590
Zero-point energy: 62.4 kcal/mol
Entropy at 298.15 K (vibrations below 60 cm^-1 counted as 60): 366.0 J/(mol K)
Rotational constants (GHz): 3.330, 1.164, 1.035

14
FC(F)(F)C1=NNCC1 C4H5F3N2
F 1.1795 2.3147 -1.4315
C 0.7075 1.0894 -1.5941
F 1.6907 0.3324 -2.1068
F -0.2597 1.1374 -2.5247
C 0.1880 0.4877 -0.3337
N 0.1526 1.1526 0.7582
N -0.4954 0.3800 1.7071
C -0.4425 -1.0273 1.2789
C -0.4431 -0.8752 -0.2417
H -0.1225 0.5826 2.6211
H 0.4834 -1.5064 1.6109
H -1.2953 -1.5776 1.6641
H -1.4564 -0.8396 -0.6476
H 0.1130 -1.6507 -0.7603

### C#CCC(=O)OCCC, C7H10O2

Frequencies (harmonic, cm-1): 24, 53, 66, 129, 153, 235, 259, 310, 325, 399, 439, 486, 630, 648, 661, 758, 776, 853, 890, 936, 957, 985, 1003, 1092, 1128, 1193, 1202, 1290, 1306, 1324, 1336, 1387, 1417, 1430, 1468, 1493, 1496, 1510, 1517, 1800, 2185, 3040, 3046, 3068, 3078, 3094, 3117, 3126, 3135, 3140, 3467
Zero-point energy: 98.4 kcal/mol
Entropy at 298.15 K (vibrations below 60 cm^-1 counted as 60): 418.2 J/(mol K)
Rotational constants (GHz): 2.149, 1.209, 0.884

19
C#CCC(=O)OCCC C7H10O2
C -2.2819 -2.1649 -0.6353
C -1.0832 -2.2778 -0.6433
C 0.3720 -2.3968 -0.6636
C 1.0446 -1.0411 -0.5646
O 1.7444 -0.5674 -1.4204
O 0.7620 -0.4582 0.6042
C 1.2848 0.8742 0.7822
C 0.4046 1.9019 0.1035
C -1.0247 1.8884 0.6258
H -3.3386 -2.0688 -0.6224
H 0.6993 -3.0063 0.1792
H 0.7058 -2.8644 -1.5860
H 2.3018 0.9060 0.3983
H 1.2924 1.0136 1.8609
H 0.4241 1.7258 -0.9719
H 0.8603 2.8800 0.2718
H -1.6295 2.6404 0.1221
H -1.4881 0.9165 0.4639
H -1.0500 2.0988 1.6955

### C#CC[C@H]1C[C@H]1OC(C)=O, C8H10O2

Frequencies (harmonic, cm-1): 46, 60, 81, 104, 108, 198, 242, 322, 333, 370, 433, 474, 579, 612, 649, 652, 655, 803, 831, 841, 913, 921, 972, 1005, 1050, 1059, 1071, 1089, 1132, 1138, 1174, 1230, 1269, 1271, 1328, 1389, 1410, 1429, 1476, 1481, 1488, 1502, 1814, 2177, 3054, 3064, 3096, 3141, 3147, 3178, 3181, 3216, 3243, 3464
Zero-point energy: 101.5 kcal/mol
Entropy at 298.15 K (vibrations below 60 cm^-1 counted as 60): 429.3 J/(mol K)
Rotational constants (GHz): 1.608, 1.268, 0.866

20
C#CC[C@H]1C[C@H]1OC(C)=O C8H10O2
C 1.0458 1.2266 -2.3354
C 0.0808 0.6021 -1.9733
C -1.0804 -0.1454 -1.4889
C -1.6691 0.4577 -0.2332
C -2.2448 -0.4762 0.8085
C -0.9650 0.2392 1.0671
O 0.1938 -0.5663 1.0342
C 1.3645 0.1132 1.1277
C 2.5235 -0.8110 0.9151
O 1.4326 1.2911 1.3495
H 1.8912 1.7840 -2.6538
H -1.8412 -0.1832 -2.2693
H -0.7766 -1.1733 -1.2900
H -2.1404 1.4220 -0.3599
H -3.1173 -0.1732 1.3657
H -2.1711 -1.5334 0.5978
H -0.9202 1.0403 1.7865
H 2.5352 -1.1170 -0.1300
H 2.4135 -1.7030 1.5264
H 3.4453 -0.2938 1.1551

### C#CC[C@H]1C[C@@H]1OC(C)=O, C8H10O2

Frequencies (harmonic, cm-1): 42, 49, 66, 89, 126, 151, 270, 321, 330, 342, 412, 465, 600, 609, 640, 654, 659, 787, 818, 848, 920, 950, 999, 1020, 1036, 1062, 1072, 1108, 1112, 1124, 1185, 1244, 1263, 1278, 1326, 1367, 1409, 1432, 1481, 1482, 1488, 1509, 1806, 2176, 3044, 3066, 3085, 3142, 3151, 3173, 3183, 3194, 3248, 3463
Zero-point energy: 101.3 kcal/mol
Entropy at 298.15 K (vibrations below 60 cm^-1 counted as 60): 434.1 J/(mol K)
Rotational constants (GHz): 2.910, 0.721, 0.667

20
C#CC[C@H]1C[C@@H]1OC(C)=O C8H10O2
C -1.1992 -1.0400 3.3514
C -1.1737 -0.1008 2.5965
C -1.1188 1.0250 1.6659
C 0.0503 0.9552 0.7059
C 1.3844 0.3634 1.0987
C 0.4922 -0.3478 0.1419
O 0.9347 -0.3735 -1.2005
C -0.0577 -0.4780 -2.1129
C 0.4982 -0.4806 -3.5051
O -1.2218 -0.5496 -1.8205
H -1.2388 -1.8632 4.0204
H -2.0462 1.0524 1.0916
H -1.0648 1.9513 2.2404
H 0.1020 1.7849 0.0144
H 1.4825 -0.0631 2.0858
H 2.2679 0.8289 0.6901
H -0.0151 -1.2480 0.4556
H 0.9254 0.4970 -3.7219
H 1.2949 -1.2153 -3.5885
H -0.2964 -0.6981 -4.2091